Bonds broken and formed, computed (isolated molecules, 298.15 K, bond dissociation enthalpies in kJ/mol, from a machine-learned potential, ±1.8 kJ/mol)

COCC#N + CCl (chloromethane) → C (methane) + N#CCOCCl
Broken: H-C in COCC#N 410.2, C-Cl in CCl (chloromethane) 349.7
Formed: H-C in C (methane) 438.0, C-Cl in N#CCOCCl 351.2
ΔH = 759.9 - 789.2 = -29.3 kJ/mol

COCC(C)C + [H][H] (hydrogen) → CCCOC + C (methane)
Broken: C-C in COCC(C)C 374.5, H-H in [H][H] (hydrogen) 435.4
Formed: C-H in CCCOC 417.3, C-H in C (methane) 438.0
ΔH = 809.9 - 855.3 = -45.4 kJ/mol

COCC=O + Cl (hydrogen chloride) → COC(Cl)C=O + [H][H] (hydrogen)
Broken: C-H in COCC=O 346.8, Cl-H in Cl (hydrogen chloride) 431.1
Formed: C-Cl in COC(Cl)C=O 290.4, H-H in [H][H] (hydrogen) 435.4
ΔH = 777.9 - 725.8 = 52.1 kJ/mol

COCCN + CCl (chloromethane) → CNCCOC + Cl (hydrogen chloride)
Broken: N-H in COCCN 421.1, C-Cl in CCl (chloromethane) 349.7
Formed: N-C in CNCCOC 344.7, H-Cl in Cl (hydrogen chloride) 431.1
ΔH = 770.8 - 775.8 = -5.0 kJ/mol

COCF + CCl (chloromethane) → C (methane) + FCOCCl
Broken: H-C in COCF 411.0, C-Cl in CCl (chloromethane) 349.7
Formed: H-C in C (methane) 438.0, C-Cl in FCOCCl 350.3
ΔH = 760.7 - 788.3 = -27.6 kJ/mol

COCN + ClCl (chlorine) → NCl + COCCl
Broken: N-C in COCN 367.7, Cl-Cl in ClCl (chlorine) 242.0
Formed: N-Cl in NCl 256.4, C-Cl in COCCl 349.0
ΔH = 609.7 - 605.4 = 4.3 kJ/mol

COCNC(C)=O + OO (hydrogen peroxide) → O (water) + COC(O)NC(C)=O
Broken: H-C in COCNC(C)=O 396.2, O-O in OO (hydrogen peroxide) 209.5
Formed: H-O in O (water) 496.4, C-O in COC(O)NC(C)=O 417.6
ΔH = 605.7 - 914.0 = -308.3 kJ/mol